Relaxed molecules, calculated positions (nm). Atoms in the order of the SMILES, hydrogens last

## C=C[C@@H]([SiH3])O/C=C\c1ccc(C)cc1

atom	x (nm)	y (nm)	z (nm)
C1	-0.1309	0.3433	-0.0556
C2	-0.1466	0.3535	0.0763
C3	-0.1138	0.2455	0.1744
Si4	-0.2708	0.1695	0.2487
O5	-0.0430	0.1367	0.1150
C6	0.0886	0.1615	0.0899
C7	0.1696	0.0759	0.0262
C8	0.1397	-0.0551	-0.0311
C9	0.2450	-0.1277	-0.0883
C10	0.2244	-0.2524	-0.1451
C11	0.0973	-0.3100	-0.1474
C12	0.0757	-0.4459	-0.2076
C13	-0.0077	-0.2378	-0.0912
C14	0.0121	-0.1128	-0.0338
H15	-0.1584	0.4248	-0.1209
H16	-0.0900	0.2539	-0.1005
H17	-0.1878	0.4442	0.1194
H18	-0.0538	0.2875	0.2562
H19	-0.3521	0.2785	0.3063
H20	-0.2345	0.0735	0.3544
H21	-0.3456	0.1023	0.1412
H22	0.1252	0.2566	0.1262
H23	0.2720	0.1096	0.0171
H24	0.3445	-0.0849	-0.0881
H25	0.3080	-0.3057	-0.1886
H26	0.1174	-0.5239	-0.1438
H27	-0.0304	-0.4666	-0.2206
H28	0.1242	-0.4538	-0.3049
H29	-0.1074	-0.2800	-0.0923
H30	-0.0715	-0.0597	0.0087

## NC#CC[N+](=O)[O-]

atom	x (nm)	y (nm)	z (nm)
N1	-0.2415	-0.1181	-0.0578
C2	-0.1277	-0.0628	-0.0110
C3	-0.0283	-0.0148	0.0373
C4	0.0926	0.0434	0.0915
N5	0.1825	0.0912	-0.0202
O6	0.1676	0.2060	-0.0583
O7	0.2624	0.0108	-0.0653
H8	-0.2282	-0.2037	-0.1091
H9	-0.3025	-0.0541	-0.1058
H10	0.1511	-0.0292	0.1470
H11	0.0718	0.1312	0.1519

## OCC/N=C/C=C/c1cccs1

atom	x (nm)	y (nm)	z (nm)
O1	0.1150	-0.2950	-0.3669
C2	-0.0010	-0.2179	-0.3892
C3	0.0190	-0.0748	-0.3428
N4	0.0538	-0.0771	-0.2019
C5	-0.0066	0.0042	-0.1245
C6	0.0212	0.0088	0.0177
C7	-0.0414	0.0955	0.0993
C8	-0.0204	0.1091	0.2416
C9	-0.0821	0.1995	0.3248
C10	-0.0398	0.1891	0.4596
C11	0.0535	0.0907	0.4770
S12	0.0899	0.0106	0.3302
H13	0.1434	-0.2744	-0.2773
H14	-0.0872	-0.2612	-0.3373
H15	-0.0210	-0.2202	-0.4963
H16	0.1035	-0.0324	-0.3974
H17	-0.0702	-0.0145	-0.3630
H18	-0.0819	0.0743	-0.1625
H19	0.0957	-0.0606	0.0548
H20	-0.1149	0.1633	0.0569
H21	-0.1550	0.2708	0.2892
H22	-0.0762	0.2512	0.5399
H23	0.1025	0.0609	0.5681

## FC(F)(F)/C=C/[C@@H]1C[C@H]1c1ccco1

atom	x (nm)	y (nm)	z (nm)
F1	0.0374	-0.3399	0.3842
C2	-0.0298	-0.3190	0.2699
F3	-0.1571	-0.2947	0.3028
F4	-0.0277	-0.4352	0.2029
C5	0.0315	-0.2094	0.1902
C6	-0.0357	-0.1002	0.1544
C7	0.0209	0.0094	0.0753
C8	-0.0277	0.1500	0.1003
C9	-0.0697	0.0800	-0.0246
C10	-0.0138	0.1228	-0.1531
C11	0.0461	0.2370	-0.1957
C12	0.0807	0.2158	-0.3330
C13	0.0388	0.0907	-0.3631
O14	-0.0189	0.0321	-0.2548
H15	0.1350	-0.2254	0.1634
H16	-0.1395	-0.0901	0.1845
H17	0.1241	-0.0013	0.0450
H18	-0.1018	0.1640	0.1775
H19	0.0453	0.2290	0.0916
H20	-0.1714	0.0431	-0.0283
H21	0.0624	0.3257	-0.1370
H22	0.1294	0.2845	-0.3999
H23	0.0419	0.0312	-0.4525

## O=C1[C@@H](B(O)O)CC[C@H]1C(F)F

atom	x (nm)	y (nm)	z (nm)
O1	0.1622	0.0094	-0.1524
C2	0.0896	-0.0266	-0.0621
C3	0.0990	0.0172	0.0816
B4	0.0878	0.1761	0.0880
O5	0.0199	0.2321	0.1914
O6	0.1472	0.2545	-0.0052
C7	-0.0094	-0.0627	0.1548
C8	-0.1146	-0.0909	0.0465
C9	-0.0313	-0.1181	-0.0786
C10	-0.0997	-0.0957	-0.2107
F11	-0.1526	0.0296	-0.2150
F12	-0.2030	-0.1828	-0.2248
H13	0.2004	-0.0044	0.1167
H14	0.0214	0.3280	0.1870
H15	0.1862	0.2024	-0.0763
H16	-0.0511	-0.0082	0.2391
H17	0.0312	-0.1568	0.1921
H18	-0.1758	-0.0022	0.0303
H19	-0.1807	-0.1735	0.0716
H20	0.0064	-0.2209	-0.0778
H21	-0.0331	-0.1067	-0.2960

## F[C@@H](C[SiH3])[C@H]1CO1

atom	x (nm)	y (nm)	z (nm)
F1	0.0922	-0.2066	0.0656
C2	0.0270	-0.0840	0.0493
C3	0.1262	0.0279	0.0693
Si4	0.0560	0.2021	0.0546
C5	-0.0356	-0.0848	-0.0871
C6	-0.1717	-0.1335	-0.1052
O7	-0.1440	0.0072	-0.1016
H8	-0.0523	-0.0798	0.1241
H9	0.1700	0.0179	0.1688
H10	0.2076	0.0165	-0.0027
H11	0.1603	0.2953	0.1020
H12	-0.0634	0.2164	0.1399
H13	0.0223	0.2351	-0.0848
H14	0.0333	-0.0876	-0.1709
H15	-0.2024	-0.1709	-0.2019
H16	-0.2257	-0.1714	-0.0194

## C=C[C@@H](O/C=C/c1ccc(N)cc1)OC(F)(F)F

atom	x (nm)	y (nm)	z (nm)
C1	0.1983	0.3351	0.1336
C2	0.0771	0.3304	0.0790
C3	-0.0465	0.2815	0.1481
O4	-0.1230	0.1969	0.0676
C5	-0.0571	0.0861	0.0197
C6	-0.1175	0.0049	-0.0670
C7	-0.0582	-0.1159	-0.1244
C8	-0.1406	-0.2091	-0.1882
C9	-0.0896	-0.3259	-0.2431
C10	0.0468	-0.3536	-0.2361
N11	0.1002	-0.4679	-0.2963
C12	0.1305	-0.2604	-0.1740
C13	0.0789	-0.1440	-0.1197
O14	-0.0070	0.2156	0.2688
C15	-0.0936	0.2241	0.3713
F16	-0.2146	0.1776	0.3416
F17	-0.1097	0.3505	0.4126
F18	-0.0447	0.1538	0.4718
H19	0.2157	0.3011	0.2346
H20	0.2821	0.3733	0.0775
H21	0.0598	0.3644	-0.0223
H22	-0.1130	0.3642	0.1725
H23	0.0422	0.0698	0.0590
H24	-0.2192	0.0288	-0.0959
H25	-0.2469	-0.1900	-0.1942
H26	-0.1560	-0.3960	-0.2921
H27	0.0347	-0.5438	-0.3050
H28	0.1865	-0.4993	-0.2552
H29	0.2370	-0.2791	-0.1697
H30	0.1469	-0.0733	-0.0743

## C#CC/C=C/C(=C)c1ccncc1

atom	x (nm)	y (nm)	z (nm)
C1	0.2978	-0.2604	0.2582
C2	0.2489	-0.1509	0.2472
C3	0.1891	-0.0185	0.2326
C4	0.0936	-0.0053	0.1172
C5	0.0623	-0.1035	0.0321
C6	-0.0306	-0.0895	-0.0799
C7	-0.0568	-0.1927	-0.1614
C8	-0.0954	0.0424	-0.1017
C9	-0.0373	0.1388	-0.1836
C10	-0.1017	0.2608	-0.2005
N11	-0.2175	0.2925	-0.1422
C12	-0.2724	0.1996	-0.0635
C13	-0.2159	0.0748	-0.0401
H14	0.3415	-0.3566	0.2687
H15	0.2688	0.0554	0.2218
H16	0.1372	0.0075	0.3252
H17	0.0489	0.0927	0.1053
H18	0.1076	-0.2012	0.0448
H19	-0.0094	-0.2887	-0.1456
H20	-0.1252	-0.1828	-0.2444
H21	0.0565	0.1190	-0.2336
H22	-0.0583	0.3368	-0.2642
H23	-0.3664	0.2264	-0.0170
H24	-0.2653	0.0037	0.0247